Relaxed molecules, calculated positions (Å). Atoms in no particular order

O1: at (2.14, 1.38, -0.50)
C2: at (-2.77, -0.34, 0.53)
H3: at (0.60, 0.23, 1.37)
H4: at (-0.31, 1.34, -0.70)
H5: at (-3.71, -0.58, 0.95)
F6: at (-0.24, -0.36, -1.75)
O7: at (2.93, -0.60, -0.12)
C8: at (-0.40, 0.27, -0.53)
N9: at (2.04, 0.22, -0.13)
H10: at (0.73, -1.29, 0.45)
C11: at (0.70, -0.21, 0.39)
C12: at (-1.71, -0.06, 0.04)

SMILES: C#C[C@H](F)C[N+](=O)[O-]

H1: at (1.98, 1.67, -0.82)
C2: at (0.90, -3.26, -1.28)
H3: at (-1.21, 1.83, 3.35)
H4: at (-2.68, 1.85, 2.35)
C5: at (1.67, -2.61, -0.31)
N6: at (-1.14, 2.11, -2.23)
H7: at (-1.10, -0.68, -2.19)
C8: at (-0.70, 0.88, 0.96)
N9: at (1.41, 1.57, 0.02)
H10: at (2.04, -0.76, 0.72)
H11: at (-0.69, -3.05, -2.70)
C12: at (1.44, -1.27, -0.02)
H13: at (2.44, -3.15, 0.21)
C14: at (-0.33, -1.22, -1.66)
H15: at (-0.15, 0.33, 1.74)
H16: at (1.19, 2.49, 0.36)
H17: at (1.08, -4.30, -1.51)
O18: at (-0.91, 2.22, 1.34)
H19: at (-1.84, 3.37, 2.72)
C20: at (-1.70, 2.31, 2.50)
H21: at (-1.64, 0.37, 0.76)
C22: at (0.44, -0.57, -0.69)
C23: at (-0.09, -2.56, -1.95)
C24: at (-0.58, 1.57, -1.38)
C25: at (0.17, 0.88, -0.30)

SMILES: COC[C@](N)(C#N)c1ccccc1

H1: at (-3.60, -0.12, -2.56)
H2: at (2.32, -0.76, -1.62)
C3: at (-1.53, -0.47, -2.75)
C4: at (0.52, -0.56, -0.37)
H5: at (-1.31, 1.49, 1.72)
O6: at (-1.15, 0.65, -2.92)
H7: at (0.21, 2.31, 1.30)
C8: at (0.58, 0.28, 2.01)
H9: at (2.07, -0.93, 1.02)
O10: at (-0.67, -1.57, -2.86)
H11: at (-3.18, -1.74, -3.16)
C12: at (0.66, -1.34, -2.71)
H13: at (0.76, -1.95, -4.48)
H14: at (1.62, 0.20, 4.03)
H15: at (-2.92, -1.35, -1.46)
C16: at (1.38, -0.12, 0.79)
O17: at (-0.70, -0.64, -0.27)
C18: at (1.34, 0.87, 3.22)
H19: at (2.23, 1.41, 2.89)
H20: at (0.37, 2.85, 3.74)
C21: at (1.25, -0.88, -1.60)
C22: at (0.15, 1.83, 3.43)
H23: at (-0.05, -0.55, 2.33)
H24: at (2.00, 0.72, 0.45)
C25: at (-0.25, 1.58, 1.96)
O26: at (1.38, -1.70, -3.79)
H27: at (-0.58, 1.41, 4.12)
C28: at (-2.91, -0.95, -2.47)

SMILES: CC(=O)O/C(O)=C\C(=O)CC1CCC1